Computed positions (Å) and forces (eV/Å, ±0.009), distorted molecules. Atoms in the order of the SMILES, hydrogens last

**NC/C=C/C=C\C=C\C(F)F**

Energy above the relaxed shape: 7.581 eV

| atom | x (Å) | y (Å) | z (Å) | Fx (eV/Å) | Fy (eV/Å) | Fz (eV/Å) |
| --- | --- | --- | --- | --- | --- | --- |
| N1 | 1.454 | -2.673 | 1.472 | 2.636 | -2.876 | 1.095 |
| C2 | 2.819 | -2.146 | 1.020 | -16.522 | -2.755 | -11.750 |
| C3 | 2.540 | -0.789 | 0.390 | 2.208 | -0.206 | -2.068 |
| C4 | 1.403 | -0.262 | 0.019 | -5.934 | -0.317 | 0.841 |
| C5 | 1.081 | 1.111 | -0.569 | 4.580 | -3.358 | -1.693 |
| C6 | -0.113 | 1.469 | -1.091 | 4.230 | 1.233 | 1.914 |
| C7 | -1.339 | 1.053 | -0.596 | 1.356 | 2.639 | -2.506 |
| C8 | -2.255 | 1.905 | -0.897 | -9.173 | -0.720 | 0.507 |
| C9 | -3.921 | 1.312 | -0.497 | 8.951 | 0.368 | -5.116 |
| F10 | -4.513 | 1.346 | -1.632 | -2.314 | -0.724 | -3.402 |
| F11 | -4.294 | 2.230 | 0.173 | -4.456 | 6.991 | 6.305 |
| H12 | 1.280 | -2.183 | 2.294 | -1.003 | 1.963 | 1.571 |
| H13 | 1.627 | -3.593 | 2.024 | -0.097 | 1.234 | -1.826 |
| H14 | 3.030 | -2.750 | 0.194 | 1.170 | -1.146 | -0.871 |
| H15 | 3.441 | -1.914 | 1.527 | 13.743 | 3.349 | 12.245 |
| H16 | 3.393 | -0.406 | -0.203 | 0.198 | 0.351 | 1.152 |
| H17 | 0.453 | -1.008 | 0.258 | 2.132 | 2.236 | -0.329 |
| H18 | 2.150 | 1.470 | -0.981 | -2.694 | 0.265 | 0.940 |
| H19 | -0.064 | 2.492 | -1.390 | -0.350 | 0.452 | -1.152 |
| H20 | -1.484 | 0.211 | -0.091 | -0.703 | -3.395 | 1.879 |
| H21 | -2.707 | 2.833 | -1.355 | 2.343 | -0.807 | 0.130 |
| H22 | -3.923 | 0.439 | -0.056 | -0.297 | -4.776 | 2.133 |

Bond to hydrogen, length, relaxed length, force on H away from its neighbour:
N1–H12 0.973 1.012 2.496
N1–H13 1.087 1.010 -1.988
C2–H14 1.045 1.093 1.587
C2–H15 0.835 1.097 18.596
C3–H16 1.107 1.086 -0.343
C4–H17 1.231 1.081 -3.063
C5–H18 1.201 1.084 -2.642
C6–H19 1.067 1.084 0.740
C7–H20 0.992 1.084 3.939
C8–H21 1.129 1.082 -1.654
C9–H22 0.978 1.089 5.225

**N=C=NCc1ccc(Cl)cc1**

Energy above the relaxed shape: 3.546 eV

| atom | x (Å) | y (Å) | z (Å) | Fx (eV/Å) | Fy (eV/Å) | Fz (eV/Å) |
| --- | --- | --- | --- | --- | --- | --- |
| N1 | 2.288 | 2.228 | 0.792 | 0.117 | 2.625 | 2.667 |
| C2 | 2.305 | 1.248 | 0.134 | 0.189 | -4.454 | -4.217 |
| N3 | 2.465 | 0.307 | -0.667 | 1.255 | 3.361 | 1.860 |
| C4 | 1.623 | -0.782 | -0.897 | 1.943 | -2.295 | 5.265 |
| C5 | 0.332 | -0.721 | -0.286 | -5.680 | 2.672 | -3.048 |
| C6 | -0.021 | -0.607 | 1.009 | 4.520 | -0.577 | 1.447 |
| C7 | -1.303 | -0.371 | 1.478 | 5.299 | -0.676 | 10.336 |
| C8 | -2.238 | -0.244 | 0.681 | -8.438 | 2.204 | -2.350 |
| Cl9 | -3.986 | 0.264 | 1.296 | 2.368 | -0.911 | -0.880 |
| C10 | -1.986 | -0.177 | -0.644 | -7.180 | 0.947 | -4.900 |
| C11 | -0.846 | -0.315 | -1.228 | 6.864 | -2.847 | -1.056 |
| H12 | 1.780 | 2.999 | 0.417 | -0.205 | 0.649 | -0.021 |
| H13 | 2.132 | -1.664 | -0.398 | -0.234 | 0.449 | -1.186 |
| H14 | 1.542 | -0.856 | -1.872 | -0.293 | -1.066 | -4.710 |
| H15 | 0.937 | -0.630 | 1.662 | -2.157 | -0.173 | -0.264 |
| H16 | -1.418 | -0.279 | 2.717 | 0.127 | -0.265 | -3.635 |
| H17 | -2.899 | -0.047 | -1.457 | 2.003 | -0.107 | 2.546 |
| H18 | -0.672 | -0.401 | -2.370 | -0.499 | 0.462 | 2.142 |

Bond to hydrogen, length, relaxed length, force on H away from its neighbour:
N1–H12 0.997 1.011 0.615
C4–H13 1.134 1.089 -0.976
C4–H14 0.981 1.088 4.785
C6–H15 1.160 1.083 -1.927
C7–H16 1.248 1.080 -3.641
C10–H17 1.229 1.080 -3.182
C11–H18 1.158 1.082 -2.221